Electron affinities of radicals, calculated (isolated molecules, 298.15 K, ±3 kJ/mol)

{"radical": "CC(C)OC(=O)[CH]c1ccc([N+](=O)[O-])cc1", "anion": "CC(C)OC(=O)[CH-]c1ccc([N+](=O)[O-])cc1", "electron_affinity_kj_per_mol": 267.8}